Conformers of CC(=O)C[C@@H](O)/C=C/C(=O)[SiH3] (computed, isolated molecules, atoms numbered as in the SMILES, hydrogens last, ±0.1 kcal/mol)

conformer  shape                                                                                                                      relative energy (kcal/mol)
1          C1-C2-C4-C5 171°; C2-C4-C5-O6 61°; C4-C5-O6-H18 -62°; C4-C5-C7-C8 99°; C7-C8-C9-O10 178°; hydrogen bond O6-H···O3 2.05 Å   0.00
2          C1-C2-C4-C5 -156°; C2-C4-C5-O6 -61°; C4-C5-O6-H18 52°; C4-C5-C7-C8 -126°; C7-C8-C9-O10 0°; hydrogen bond O6-H···O3 1.97 Å  1.49
3          C1-C2-C4-C5 -116°; C2-C4-C5-O6 64°; C4-C5-O6-H18 -167°; C4-C5-C7-C8 -113°; C7-C8-C9-O10 -180°                              1.75
4          C1-C2-C4-C5 177°; C2-C4-C5-O6 61°; C4-C5-O6-H18 -64°; C4-C5-C7-C8 109°; C7-C8-C9-O10 13°; hydrogen bond O6-H···O3 2.08 Å   2.14
5          C1-C2-C4-C5 -164°; C2-C4-C5-O6 -60°; C4-C5-O6-H18 57°; C4-C5-C7-C8 113°; C7-C8-C9-O10 13°; hydrogen bond O6-H···O3 2.03 Å  2.85